**Computed bond lengths and angles of COC[C@H](O)C(=O)Cc1ccncc1 (gas phase, atoms numbered as in the SMILES, hydrogens last)**

{"bond": "C1-O2", "length_angstrom": 1.412}
{"bond": "O2-C3", "length_angstrom": 1.410}
{"bond": "C3-C4", "length_angstrom": 1.527}
{"bond": "C4-O5", "length_angstrom": 1.401}
{"bond": "C4-C6", "length_angstrom": 1.523}
{"bond": "C6=O7", "length_angstrom": 1.214}
{"bond": "C6-C8", "length_angstrom": 1.511}
{"bond": "C8-C9", "length_angstrom": 1.509}
{"bond": "C9:C10", "length_angstrom": 1.392}
{"bond": "C10:C11", "length_angstrom": 1.389}
{"bond": "C11:N12", "length_angstrom": 1.336}
{"bond": "N12:C13", "length_angstrom": 1.335}
{"bond": "C13:C14", "length_angstrom": 1.390}
{"bond": "C14:C9", "length_angstrom": 1.391}

{"angle": "C1-O2-C3", "value_degrees": 111.3}
{"angle": "O2-C3-C4", "value_degrees": 110.0}
{"angle": "C3-C4-O5", "value_degrees": 108.0}
{"angle": "C3-C4-C6", "value_degrees": 112.3}
{"angle": "O5-C4-C6", "value_degrees": 109.6}
{"angle": "C4-C6-O7", "value_degrees": 118.8}
{"angle": "C4-C6-C8", "value_degrees": 119.2}
{"angle": "O7-C6-C8", "value_degrees": 122.0}
{"angle": "C6-C8-C9", "value_degrees": 110.0}
{"angle": "C8-C9-C10", "value_degrees": 120.6}
{"angle": "C8-C9-C14", "value_degrees": 121.7}
{"angle": "C10-C9-C14", "value_degrees": 117.6}
{"angle": "C9-C10-C11", "value_degrees": 119.0}
{"angle": "C10-C11-N12", "value_degrees": 123.8}